Bond lengths and angles (computed, isolated molecules, atoms numbered as in the SMILES, hydrogens last)

OCCc1ccc(Cl)s1

bond    length (Å)
O1-C2   1.413
C2-C3   1.527
C3-C4   1.496
C4:C5   1.368
C5:C6   1.425
C6:C7   1.361
C7-Cl8  1.710
C7:S9   1.719
S9:C4   1.727
O1-H10  0.961
C2-H11  1.088
C2-H12  1.094
C3-H13  1.091
C3-H14  1.090
C5-H15  1.080
C6-H16  1.078

angle      value (degrees)
O1-C2-C3   112.0
C2-C3-C4   111.7
C3-C4-C5   128.2
C3-C4-S9   120.9
C5-C4-S9   110.7
C4-C5-C6   113.6
C5-C6-C7   111.5
C6-C7-Cl8  127.1
C6-C7-S9   112.5
Cl8-C7-S9  120.4
C7-S9-C4   91.7

OCCc1ccc(Oc2ccccc2)s1

bond     length (Å)
O1-C2    1.414
C2-C3    1.527
C3-C4    1.495
C4:C5    1.367
C5:C6    1.426
C6:C7    1.359
C7-O8    1.360
O8-C9    1.383
C9:C10   1.390
C10:C11  1.387
C11:C12  1.393
C12:C13  1.388
C13:C14  1.393
C7:S15   1.732
S15:C4   1.728
C14:C9   1.388
O1-H16   0.962
C2-H17   1.095
C2-H18   1.088
C3-H19   1.091
C3-H20   1.090
C5-H21   1.080
C6-H22   1.078
C10-H23  1.080
C11-H24  1.080
C12-H25  1.080
C13-H26  1.081
C14-H27  1.080

angle       value (degrees)
O1-C2-C3    112.0
C2-C3-C4    111.6
C3-C4-C5    128.0
C3-C4-S15   120.9
C5-C4-S15   110.9
C4-C5-C6    113.7
C5-C6-C7    111.7
C6-C7-O8    126.8
C6-C7-S15   112.3
O8-C7-S15   120.7
C7-O8-C9    117.8
O8-C9-C10   115.5
O8-C9-C14   123.4
C10-C9-C14  121.2

OCc1ccc(-c2ccc(C(F)(F)F)cc2)s1

bond     length (Å)
O1-C2    1.419
C2-C3    1.494
C3:C4    1.368
C4:C5    1.419
C5:C6    1.372
C6-C7    1.465
C7:C8    1.397
C8:C9    1.388
C9:C10   1.389
C10-C11  1.498
C11-F12  1.336
C11-F13  1.342
C11-F14  1.339
C10:C15  1.392
C15:C16  1.385
C6:S17   1.725
S17:C3   1.720
C16:C7   1.400
O1-H18   0.960
C2-H19   1.093
C2-H20   1.088
C4-H21   1.080
C5-H22   1.079
C8-H23   1.082
C9-H24   1.080
C15-H25  1.080
C16-H26  1.081

angle      value (degrees)
O1-C2-C3   113.2
C2-C3-C4   127.6
C2-C3-S17  121.5
C4-C3-S17  110.9
C3-C4-C5   113.1
C4-C5-C6   112.9
C5-C6-C7   128.1
C5-C6-S17  110.7
C7-C6-S17  121.2
C6-C7-C8   121.3
C6-C7-C16  120.1
C8-C7-C16  118.6
C7-C8-C9   120.8
C8-C9-C10  119.8